Geometry, calculated (isolated molecules, Å, at the energy minimum):

27
C12H10N2O3
C -1.690 2.257 -1.907
H 2.427 -3.764 3.345
H 0.790 -1.672 0.248
C -1.378 -0.295 -0.836
H 0.079 2.765 -0.826
N 1.072 -0.822 0.704
H 1.375 2.395 1.103
O 2.380 -3.190 1.298
C 0.654 0.450 0.396
C 1.467 1.323 1.095
C 2.140 -0.771 1.551
H 3.177 0.919 2.478
C -0.459 0.708 -0.504
H 0.895 -2.902 2.795
O -4.452 0.592 -3.387
H -1.288 -1.281 -0.404
H 3.810 -1.958 2.280
C -2.435 -0.040 -1.696
C 2.758 -2.017 2.029
C 1.956 -3.071 2.661
H -1.831 3.236 -2.337
C 2.407 0.552 1.821
H -3.150 -0.805 -1.956
C -2.576 1.236 -2.217
N -3.694 1.514 -3.121
C -0.632 1.985 -1.056
O -3.802 2.652 -3.556

Structure: O=[N+]([O-])c1ccc(-c2ccc([C@H]3CO3)[nH]2)cc1

14
C4H5F3S2
F 1.145 1.148 2.317
F 2.168 -0.580 1.535
C 0.599 0.447 0.133
H -2.441 1.046 -1.698
C 0.437 -0.801 -0.736
S -0.587 -0.382 -2.153
H 1.402 -1.152 -1.096
C -1.813 0.394 -1.096
S -0.943 1.417 0.125
H 1.398 1.078 -0.252
F 0.106 -0.731 2.138
C 0.993 0.070 1.546
H -2.425 -0.356 -0.599
H -0.039 -1.597 -0.165

Structure: FC(F)(F)[C@H]1CSCS1

39
C13H17F2N5O2
C -1.302 1.496 -1.276
O -3.702 -0.030 1.176
C 1.410 -1.131 0.496
C -1.365 -2.662 -0.706
H -1.640 0.489 3.687
N 0.428 -0.474 -0.149
N 2.818 -0.276 -1.279
C -1.943 0.403 -0.488
H -1.882 -2.203 -1.547
O 1.257 -1.803 1.500
F 0.580 4.334 -1.003
H 5.844 -1.827 0.319
H -0.326 -2.835 -0.998
N 3.809 -1.555 0.471
H -2.916 1.809 0.991
C 2.775 -0.978 -0.150
H 5.995 -0.510 -1.841
H -2.059 -1.068 2.994
C -1.334 -0.258 2.954
C -1.279 0.364 1.579
H -3.396 -0.941 1.066
F 0.066 3.262 -2.840
C -2.593 0.777 0.869
H -1.113 4.610 -1.995
H -2.602 -0.179 -1.131
H 0.698 0.076 -0.950
H -0.602 1.221 1.568
C 5.057 -0.658 -1.327
C -0.946 -0.489 0.326
C 4.969 -1.384 -0.138
C -0.454 3.791 -1.707
H -1.015 -2.259 1.251
C -1.128 2.753 -0.874
H -1.835 -3.622 -0.507
H -0.934 1.226 -2.261
H -0.359 -0.649 3.240
H -1.471 3.106 0.090
N 3.989 -0.111 -1.890
N -1.500 -1.818 0.477

Structure: CN[C@]1(NC(=O)c2nccnn2)[C@H](C)[C@H](O)[C@H]1/C=C/C(F)F

39
C13H17F2N5O2
H 2.280 -0.655 2.376
H 2.970 0.124 0.948
O -2.796 -1.647 1.424
H -1.148 -1.970 3.472
C 2.618 -0.830 1.356
N 0.506 0.728 0.180
H 0.606 -1.864 3.267
C 1.266 1.105 -0.869
C -2.216 -1.490 -2.275
H -0.524 -0.293 -2.104
H -0.493 0.216 2.457
H 2.129 6.219 -0.892
H 1.848 -1.575 -0.370
C 0.329 -0.680 0.570
H 0.288 1.458 0.842
H 3.459 -1.518 1.393
C 2.419 4.357 -1.976
H -0.353 -2.834 2.160
O 1.718 0.354 -1.714
F -3.686 -3.266 -2.644
H -2.169 0.173 0.677
H 2.959 4.785 -2.811
C 1.962 5.152 -0.923
C -1.778 -0.811 0.944
H -0.750 -2.419 -0.041
C -0.853 -1.342 -0.185
C -3.174 -2.459 -1.684
C -1.170 -1.001 -1.603
H -3.575 -1.523 0.874
N 1.294 4.636 0.100
H -2.425 -1.184 -3.290
F -4.250 -1.792 -1.132
N 2.206 3.054 -1.987
N 1.075 3.323 0.092
C -0.345 -1.915 2.741
C 1.532 2.599 -0.926
N 1.543 -1.440 0.587
H -2.757 -3.081 -0.894
C -0.544 -0.697 1.861

Structure: CN[C@]1(NC(=O)c2nccnn2)[C@H](C)[C@H](O)[C@H]1/C=C\C(F)F

24
C9H9BFNO3
C -0.835 1.576 -1.050
C 1.132 -1.259 1.852
O 3.692 -1.759 0.471
H 1.142 1.233 0.615
H 3.315 -2.247 1.215
N 0.365 -0.148 2.056
O 1.595 -2.096 2.591
C -3.095 0.045 -0.511
C -1.999 1.794 -1.779
H 4.095 -0.159 -1.293
H -3.988 -0.531 -0.318
O 3.158 -0.082 -1.094
B 2.781 -0.937 -0.108
C 1.274 -0.964 0.364
H -1.894 -0.914 0.981
C 0.499 0.355 0.678
H 0.687 -1.651 -0.249
F -4.240 1.229 -2.183
H 0.044 2.171 -1.259
C -1.923 -0.161 0.205
C -3.108 1.021 -1.491
H 0.141 0.334 2.913
H -2.055 2.548 -2.550
C -0.785 0.601 -0.057

Structure: O=C1N[C@H](c2ccc(F)cc2)[C@H]1B(O)O